Computed dissociation curves of COC/C=C/Br and chloromethane, CCl, C···Cl (isolated molecules, molecules kept rigid in the shapes that they have in contact, zero with the same shapes far apart, ±0.004 eV)

| distance (Å) | energy (eV) |
| --- | --- |
| 3.30 | -0.092 |
| 3.50 | -0.167 |
| 3.70 | -0.184 |
| 3.90 | -0.174 |
| 4.10 | -0.154 |
| 4.40 | -0.120 |
| 4.70 | -0.091 |
| 5.20 | -0.057 |
| 5.70 | -0.037 |
| 6.70 | -0.017 |
| 7.70 | -0.010 |
| 9.70 | -0.004 |